**Acidities of CC(=O)CC1=CCCC1 (computed, isolated molecules, 298.15 K, machine-learned potential, ±0.5 kcal/mol)**

ion formed	atom	deprotonation enthalpy (kcal/mol)
CC(=O)[CH-]C1=CCCC1	C	354.7
[CH2-]C(=O)CC1=CCCC1	C	365.3